Bonds broken and formed (computed, isolated molecules, 298.15 K, bond dissociation enthalpies in kcal/mol, machine-learned potential, ±0.6 kcal/mol)

CC(=O)c1ccnc(C(C)(C)C)c1 + Cl → CC(=O)c1ccnc(C(C)(C)C)c1Cl + [H][H]
Broken: C-H in CC(=O)c1ccnc(C(C)(C)C)c1 111.0, Cl-H in Cl 103.0
Formed: C-Cl in CC(=O)c1ccnc(C(C)(C)C)c1Cl 85.9, H-H in [H][H] 104.1
ΔH = 214.0 - 190.0 = 24.0 kcal/mol

CC(=O)c1ccnc(N)c1 + OO → CC(=O)c1ccnc(O)c1 + NO
Broken: C-N in CC(=O)c1ccnc(N)c1 105.7, O-O in OO 50.1
Formed: C-O in CC(=O)c1ccnc(O)c1 115.2, N-O in NO 63.6
ΔH = 155.8 - 178.8 = -23.0 kcal/mol